## Geometry, computed (gas phase, Å, at the energy minimum)

### C/C(=C/C#N)c1ccncc1, C9H8N2

Rotational constants (GHz): 1.707, 0.912, 0.647

19
C/C(=C/C#N)c1ccncc1
C -0.214 -0.015 -0.153
C 1.018 2.011 0.764
N -2.342 -0.988 -1.718
C -0.998 -1.085 0.274
H -1.840 0.465 -3.082
C -0.534 0.560 -1.383
H 1.219 2.445 -0.215
C -1.587 0.037 -2.121
N 1.841 -2.852 1.230
H 0.030 1.393 -1.777
C 1.773 -0.268 1.314
C -2.038 -1.526 -0.535
C 0.894 0.520 0.669
H 2.556 0.175 1.914
H 0.086 2.446 1.124
C 1.787 -1.695 1.249
H -0.818 -1.564 1.225
H 1.825 2.294 1.435
H -2.659 -2.352 -0.214

### C/C(=C\C#N)c1ccncc1, C9H8N2

Rotational constants (GHz): 3.300, 0.585, 0.508

19
C/C(=C\C#N)c1ccncc1
C -2.858 1.544 -0.919
C 2.738 0.389 -0.527
H 2.689 -1.623 2.010
C 0.928 -0.854 1.056
C -1.470 1.311 -0.683
C -1.927 -0.952 0.254
C -1.011 0.159 -0.159
H -0.802 2.123 -0.931
H -1.590 -1.899 -0.166
N 3.208 -0.388 0.453
H 0.258 -1.381 1.720
C 0.441 -0.028 0.044
N -3.983 1.741 -1.115
H -1.929 -1.060 1.339
H -2.947 -0.762 -0.066
H 3.481 0.861 -1.156
C 2.301 -0.992 1.221
C 1.388 0.597 -0.770
H 1.086 1.214 -1.604